Calculated conformers of OCC[C@H]1CCSCC[C@@H]2CSCC[C@@H]12 (isolated molecules, atoms numbered as in the SMILES, hydrogens last, ±0.1 kcal/mol)

conformer	shape	ΔE (kcal/mol)
1	H16-O1-C2-C3 -59°; O1-C2-C3-C4 -51°; C2-C3-C4-C5 -179°; C9 on C10 equatorial; C4 on C15 equatorial	0.00
2	H16-O1-C2-C3 -180°; O1-C2-C3-C4 -177°; C2-C3-C4-C5 83°; C9 on C10 equatorial; C4 on C15 equatorial	0.71
3	H16-O1-C2-C3 67°; O1-C2-C3-C4 65°; C2-C3-C4-C5 84°; C9 on C10 equatorial; C4 on C15 equatorial	0.81
4	H16-O1-C2-C3 57°; O1-C2-C3-C4 -174°; C2-C3-C4-C5 179°; C9 on C10 equatorial; C4 on C15 equatorial	0.86
5	H16-O1-C2-C3 -64°; O1-C2-C3-C4 -79°; C2-C3-C4-C5 69°; C9 on C10 equatorial; C4 on C15 equatorial	2.04